Bond strengths, computed (gas phase, 298.15 K, from a machine-learned potential, ±0.4 kcal/mol)

O=C(O)n1cnnc1

| bond | radicals formed | bond dissociation enthalpy (kcal/mol) |
| --- | --- | --- |
| C-H | O=C(O)n1[c]nnc1 + [H] | 119.6 |
| O-H | [O]C(=O)n1cnnc1 + [H] | 112.9 |
| C-O | O=[C]n1cnnc1 + [OH] | 111.7 |
| C-N | O=[C]O + C1=NN=C[N]1 | 93.1 |

CC(=O)CSCF

| bond | radicals formed | bond dissociation enthalpy (kcal/mol) |
| --- | --- | --- |
| C-F | [CH2]SCC(C)=O + [F] | 105.0 |
| C-H | CC(=O)CS[CH]F + [H] | 97.5 |
| C-H | [CH2]C(=O)CSCF + [H] | 96.3 |
| C-H | CC(=O)[CH]SCF + [H] | 87.5 |
| C-C | [CH3] + O=[C]CSCF | 86.0 |
| C-C | C[C]=O + [CH2]SCF | 77.5 |
| C-S | CC(=O)C[S] + [CH2]F | 76.5 |
| C-S | [CH2]C(C)=O + FC[S] | 68.2 |

OB(O)OCCl

| bond | radicals formed | bond dissociation enthalpy (kcal/mol) |
| --- | --- | --- |
| B-O | [OH] + O[B]OCCl | 149.3 |
| B-O | O[B]O + [O]CCl | 134.3 |
| O-H | [O]B(O)OCCl + [H] | 120.6 |
| C-H | OB(O)O[CH]Cl + [H] | 97.2 |
| C-O | [O]B(O)O + [CH2]Cl | 95.5 |
| C-Cl | [CH2]OB(O)O + [Cl] | 82.9 |

OCc1cscc1S

| bond | radicals formed | bond dissociation enthalpy (kcal/mol) |
| --- | --- | --- |
| C-H | OCc1cs[c]c1S + [H] | 118.6 |
| C-H | OCc1[c]scc1S + [H] | 117.4 |
| O-H | [O]Cc1cscc1S + [H] | 106.4 |
| C-C | [CH2]O + Sc1[c]csc1 | 104.7 |
| C-S | OCc1[c]csc1 + [SH] | 92.3 |
| C-H | O[CH]c1cscc1S + [H] | 85.0 |
| C-O | [OH] + [CH2]c1cscc1S | 82.9 |
| S-H | OCc1cscc1[S] + [H] | 78.2 |

CNC(=O)C(N)Br

| bond | radicals formed | bond dissociation enthalpy (kcal/mol) |
| --- | --- | --- |
| N-H | C[N]C(=O)C(N)Br + [H] | 107.2 |
| N-H | CNC(=O)C([NH])Br + [H] | 103.8 |
| C-N | C[NH] + NC(Br)[C]=O | 100.2 |
| C-N | [CH3] + [NH]C(=O)C(N)Br | 96.1 |
| C-H | [CH2]NC(=O)C(N)Br + [H] | 94.2 |
| C-H | CNC(=O)[C](N)Br + [H] | 86.8 |
| C-N | CNC(=O)[CH]Br + [NH2] | 85.6 |
| C-C | CN[C]=O + N[CH]Br | 85.0 |
| C-Br | CNC(=O)[CH]N + [Br] | 56.8 |

CC(C)C(O)C(O)CF

| bond | radicals formed | bond dissociation enthalpy (kcal/mol) |
| --- | --- | --- |
| C-F | [CH2]C(O)C(O)C(C)C + [F] | 112.9 |
| O-H | CC(C)C(O)C([O])CF + [H] | 108.1 |
| O-H | CC(C)C([O])C(O)CF + [H] | 106.7 |
| C-H | [CH2]C(C)C(O)C(O)CF + [H] | 101.3 |
| C-H | CC(C)C(O)C(O)[CH]F + [H] | 101.1 |
| C-O | CC(C)C(O)[CH]CF + [OH] | 97.2 |
| C-H | C[C](C)C(O)C(O)CF + [H] | 97.2 |
| C-O | CC(C)[CH]C(O)CF + [OH] | 96.9 |
| C-H | CC(C)[C](O)C(O)CF + [H] | 94.0 |
| C-H | CC(C)C(O)[C](O)CF + [H] | 93.6 |
| C-C | CC(C)C(O)[CH]O + [CH2]F | 88.5 |
| C-C | [CH3] + C[CH]C(O)C(O)CF | 88.1 |
| C-C | CC(C)[CH]O + O[CH]CF | 83.9 |
| C-C | C[CH]C + O[CH]C(O)CF | 83.8 |

NCC1CCCO1

| bond | radicals formed | bond dissociation enthalpy (kcal/mol) |
| --- | --- | --- |
| N-H | [NH]CC1CCCO1 + [H] | 101.0 |
| C-H | NCC1[CH]CCO1 + [H] | 98.4 |
| C-H | NCC1C[CH]CO1 + [H] | 98.3 |
| C-H | NCC1CC[CH]O1 + [H] | 93.9 |
| C-H | NC[C]1CCCO1 + [H] | 93.8 |
| C-H | N[CH]C1CCCO1 + [H] | 92.4 |
| C-N | [NH2] + [CH2]C1CCCO1 | 88.2 |
| C-C | [CH2]N + [CH]1CCCO1 | 79.5 |